Computed conformers of C#CC[C@H](C=C)C[C@@H](C=C)C(C)(C)C (isolated molecules, atoms numbered as in the SMILES, hydrogens last, from a machine-learned potential, ±0.4 kJ/mol)

| conformer | shape | ΔE (kJ/mol) |
| --- | --- | --- |
| 1 | C2-C3-C4-C5 -175°; C3-C4-C5-C6 116°; C3-C4-C7-C8 -173°; C4-C7-C8-C9 66°; C7-C8-C9-C10 -118° | 0.0 |
| 2 | C2-C3-C4-C5 63°; C3-C4-C5-C6 117°; C3-C4-C7-C8 -170°; C4-C7-C8-C9 70°; C7-C8-C9-C10 -115° | 0.2 |
| 3 | C2-C3-C4-C5 -170°; C3-C4-C5-C6 -111°; C3-C4-C7-C8 -166°; C4-C7-C8-C9 69°; C7-C8-C9-C10 -115° | 4.2 |
| 4 | C2-C3-C4-C5 -58°; C3-C4-C5-C6 -113°; C3-C4-C7-C8 -164°; C4-C7-C8-C9 69°; C7-C8-C9-C10 -114° | 6.0 |
| 5 | C2-C3-C4-C5 72°; C3-C4-C5-C6 -7°; C3-C4-C7-C8 -169°; C4-C7-C8-C9 61°; C7-C8-C9-C10 -119° | 8.6 |